Enthalpies of isomers, calculated (gas phase, 298.15 K)

**C8H18BFNO2PS (±0.011 eV)**

isomer: ΔH relative to the lowest isomer listed (eV)
C[P@@](CB(O)O)[C@]1(N)CC[C@H](F)CCS1: 0.000
C[P@@](CB(O)O)[C@@]1(N)CC[C@H](F)CCS1: 0.039
C[P@@](CB(O)O)[C@]1(N)CC[C@@H](F)CCS1: 0.042
C[P@@](CB(O)O)[C@@]1(N)CC[C@@H](F)CCS1: 0.111

**C4H10OSi (±0.007 eV)**

CC[C@@H]1O[C@H]1[SiH3]: 0.000
CC[C@@H]1O[C@@H]1[SiH3]: 0.053

**C17H17N5O (±0.04 eV)**

CC(=O)N[C@@]1(NCc2ccccc2)Cc2nc3[nH]cnc3cc21: 0.000
O=C(Cc1cccc(Cn2cnc3c2CCC3)c1)c1ncn[nH]1: 0.302
CN[C@@H]1CCc2ccc(Cc3nncc4ccnnc34)cc2O1: 2.021
C#Cc1c(N)c(C(C)(C)C)c2nnoc2c1Cc1cccnn1: 3.922

**C9H12ClF3N4O2 (±0.013 eV)**

N[C@@H](NCC1CC1)[C@@H](OC(F)(F)F)c1nnoc1Cl: 0.000
N[C@@H](NCC1CC1)[C@H](OC(F)(F)F)c1nnoc1Cl: 0.006

**C6H11FS (±0.016 eV)**

C[C@@H]1CC[C@H](F)SC1: 0.000
F[C@@H]1CCCSCC1: 0.237
C=C(C)CSCCF: 0.896
F[C@@H](CS)C1CCC1: 1.005
FCCSCC1CC1: 1.344

**C9H18O3Si (±0.02 eV)**

CC(=O)CC[C@@H](C(=O)O)[Si](C)(C)C: 0.000
C[C@@H](CC=O)OC(=O)C[Si](C)(C)C: 0.519
CC(=O)O[C@@H](CC=O)C[Si](C)(C)C: 0.660
C[C@@H](C[Si](C)(C)C)OC(=O)CC=O: 0.721
COC(=O)C[C@@H](CC=O)[Si](C)(C)C: 0.921
C[Si](C)(C)/C(O)=C/C(=O)CCCO: 1.123
COCC(=O)CCC(=O)[Si](C)(C)C: 1.857